## Bonds broken and formed, computed (gas phase, 298.15 K, bond dissociation enthalpies in kcal/mol, ±0.5 kcal/mol)

CC(C)CNC(=O)CCN + BrBr (bromine) -> CC(C)Br + NCCC(=O)NCBr
Broken: C-C in CC(C)CNC(=O)CCN 81.5, Br-Br in BrBr (bromine) 46.0
Formed: C-Br in CC(C)Br 71.2, C-Br in NCCC(=O)NCBr 64.6
ΔH = 127.5 - 135.8 = -8.3 kcal/mol

CC(=O)Oc1ncc(N)cn1 + S (hydrogen sulfide) -> NS + CC(=O)Oc1ncccn1
Broken: N-C in CC(=O)Oc1ncc(N)cn1 105.7, S-H in S (hydrogen sulfide) 90.9
Formed: N-S in NS 66.6, C-H in CC(=O)Oc1ncccn1 115.6
ΔH = 196.6 - 182.2 = 14.4 kcal/mol

CC1CC(Cc2cscc2NC(=O)C2CCC(CCO)CC2)S1 + [H][H] (hydrogen) -> CC1CC(Cc2cscc2N)S1 + O=CC1CCC(CCO)CC1
Broken: N-C in CC1CC(Cc2cscc2NC(=O)C2CCC(CCO)CC2)S1 82.1, H-H in [H][H] (hydrogen) 104.1
Formed: N-H in CC1CC(Cc2cscc2N)S1 87.5, C-H in O=CC1CCC(CCO)CC1 89.1
ΔH = 186.2 - 176.6 = 9.6 kcal/mol